Enthalpies of isomers, calculated (gas phase, 298.15 K, machine-learned potential, ±0.3 kcal/mol):

C11H16N2OS

| isomer | enthalpy above the lowest of these (kcal/mol) |
| --- | --- |
| C[C@]1(O)CC[C@H](/N=C/c2ccns2)CC1 | 0.0 |
| C[C@]1(O)CC[C@@H](/N=C/c2ccns2)CC1 | 0.3 |
| C[C@]1(O)CC[C@@H](/N=C\c2ccns2)CC1 | 5.0 |
| C[C@]1(O)CC[C@H](/N=C\c2ccns2)CC1 | 5.4 |

C11H17F2NO3

| isomer | enthalpy above the lowest of these (kcal/mol) |
| --- | --- |
| CC[C@@H]1C[C@@H](C(F)F)[C@@]2(O)CCC[C@@]12[N+](=O)[O-] | 0.0 |
| CC[C@@H]1C[C@H](C(F)F)[C@@]2(O)CCC[C@@]12[N+](=O)[O-] | 0.2 |
| CC[C@@H]1C[C@@H](C(F)F)[C@]2(O)CCC[C@@]12[N+](=O)[O-] | 9.6 |
| CC[C@@H]1C[C@@H](C(F)F)[C@@]2(O)CCC[C@]12[N+](=O)[O-] | 14.0 |

C10H16N4O3S

| isomer | enthalpy above the lowest of these (kcal/mol) |
| --- | --- |
| C[C@@H]1CSCC[C@@H]1[C@@H](N)Nc1nc(C(=O)O)no1 | 0.0 |
| C[C@@H]1CSCC[C@H]1[C@@H](N)Nc1nc(C(=O)O)no1 | 0.2 |
| C[C@@H]1CSCC[C@@H]1[C@H](N)Nc1nc(C(=O)O)no1 | 1.0 |
| C[C@@H]1CSCC[C@H]1[C@H](N)Nc1nc(C(=O)O)no1 | 1.5 |

C8H7NS

| isomer | enthalpy above the lowest of these (kcal/mol) |
| --- | --- |
| C/C(C#N)=C/c1cccs1 | 0.0 |
| N#C/C=C/Cc1cccs1 | 5.4 |
| N#C[C@@H]1C[C@H]1c1cccs1 | 12.2 |
| SC#CCc1ccncc1 | 29.1 |
| C#CCC(=N)c1cccs1 | 33.7 |
| C#CC(=N)Cc1cccs1 | 37.0 |
| SC1=C[C@@H]1c1ccncc1 | 40.9 |
| C#C[C@@H]1N[C@H]1c1cccs1 | 53.9 |